Deprotonation enthalpies (calculated, gas phase, 298.15 K, from a machine-learned potential, ±0.5 kcal/mol)

O=CCOC(=O)NCC(F)(F)F

{"ion_formed": "O=CCOC(=O)[N-]CC(F)(F)F", "atom": "N", "deprotonation_enthalpy_kcal_per_mol": 340.2}
{"ion_formed": "O=C[CH-]OC(=O)NCC(F)(F)F", "atom": "C", "deprotonation_enthalpy_kcal_per_mol": 343.0}

O=CCOC(=O)NCCl

{"ion_formed": "O=CCOC(=O)[N-]CCl", "atom": "N", "deprotonation_enthalpy_kcal_per_mol": 341.5}
{"ion_formed": "O=C[CH-]OC(=O)NCCl", "atom": "C", "deprotonation_enthalpy_kcal_per_mol": 342.0}

O=CCOC(=O)NCF

{"ion_formed": "O=C[CH-]OC(=O)NCF", "atom": "C", "deprotonation_enthalpy_kcal_per_mol": 342.6}
{"ion_formed": "O=CCOC(=O)[N-]CF", "atom": "N", "deprotonation_enthalpy_kcal_per_mol": 344.2}

O=CCOC(=O)NCO

{"ion_formed": "O=C[CH-]OC(=O)NCO", "atom": "C", "deprotonation_enthalpy_kcal_per_mol": 345.1}
{"ion_formed": "O=CCOC(=O)[N-]CO", "atom": "N", "deprotonation_enthalpy_kcal_per_mol": 346.9}
{"ion_formed": "O=CCOC(=O)NC[O-]", "atom": "O", "deprotonation_enthalpy_kcal_per_mol": 358.1}

O=CCOC(=O)NCS

{"ion_formed": "O=CCOC(=O)NC[S-]", "atom": "S", "deprotonation_enthalpy_kcal_per_mol": 339.2}
{"ion_formed": "O=CCOC(=O)[N-]CS", "atom": "N", "deprotonation_enthalpy_kcal_per_mol": 343.2}
{"ion_formed": "O=C[CH-]OC(=O)NCS", "atom": "C", "deprotonation_enthalpy_kcal_per_mol": 351.4}

C#CCCOC(=O)O

{"ion_formed": "C#CCCOC(=O)[O-]", "atom": "O", "deprotonation_enthalpy_kcal_per_mol": 335.0}
{"ion_formed": "[C-]#CCCOC(=O)O", "atom": "C", "deprotonation_enthalpy_kcal_per_mol": 374.2}

C=CCCOC(=O)O

{"ion_formed": "C=CCCOC(=O)[O-]", "atom": "O", "deprotonation_enthalpy_kcal_per_mol": 337.4}

CC#CCOC(=O)O

{"ion_formed": "CC#CCOC(=O)[O-]", "atom": "O", "deprotonation_enthalpy_kcal_per_mol": 337.0}

CC(=O)CCOC(=O)O

{"ion_formed": "CC(=O)CCOC(=O)[O-]", "atom": "O", "deprotonation_enthalpy_kcal_per_mol": 332.2}
{"ion_formed": "[CH2-]C(=O)CCOC(=O)O", "atom": "C", "deprotonation_enthalpy_kcal_per_mol": 360.2}

CC(=O)COC(=O)O

{"ion_formed": "CC(=O)COC(=O)[O-]", "atom": "O", "deprotonation_enthalpy_kcal_per_mol": 329.7}
{"ion_formed": "[CH2-]C(=O)COC(=O)O", "atom": "C", "deprotonation_enthalpy_kcal_per_mol": 359.5}

CC(=O)OCOC(=O)O

{"ion_formed": "CC(=O)OCOC(=O)[O-]", "atom": "O", "deprotonation_enthalpy_kcal_per_mol": 330.7}
{"ion_formed": "[CH2-]C(=O)OCOC(=O)O", "atom": "C", "deprotonation_enthalpy_kcal_per_mol": 360.2}

CC(C)COC(=O)O

{"ion_formed": "CC(C)COC(=O)[O-]", "atom": "O", "deprotonation_enthalpy_kcal_per_mol": 338.9}